**Bonds broken and formed (calculated, gas phase, 298.15 K, bond dissociation enthalpies in kJ/mol, from a machine-learned potential, ±2 kJ/mol)**

O=C1CC(CO)CCN1 + Cl → O=C1CC(CO)CCN1Cl + [H][H]
Broken: N-H in O=C1CC(CO)CCN1 450.9, Cl-H in Cl 431.1
Formed: N-Cl in O=C1CC(CO)CCN1Cl 264.8, H-H in [H][H] 435.4
ΔH = 882.0 - 700.2 = 181.8 kJ/mol

C#CC1CC(=O)N(F)C1 + ClCl → C#CC1(Cl)CC(=O)N(F)C1 + Cl
Broken: C-H in C#CC1CC(=O)N(F)C1 365.7, Cl-Cl in ClCl 242.0
Formed: C-Cl in C#CC1(Cl)CC(=O)N(F)C1 282.0, H-Cl in Cl 431.1
ΔH = 607.7 - 713.1 = -105.4 kJ/mol